# Proton affinity by substituent (computed, isolated molecules, 298.15 K, ±2 kJ/mol)

substituent,molecule,product,proton affinity (kJ/mol)
cyano,N#Cc1cccc(NC(=O)CC(=O)O)c1,N#Cc1cccc(NC(=[OH+])CC(=O)O)c1,865.4
trifluoromethyl,O=C(O)CC(=O)Nc1cccc(C(F)(F)F)c1,O=C(O)CC(=[OH+])Nc1cccc(C(F)(F)F)c1,874.8
chloro,O=C(O)CC(=O)Nc1cccc(Cl)c1,O=C(O)CC(=[OH+])Nc1cccc(Cl)c1,883.4
mercapto,O=C(O)CC(=O)Nc1cccc(S)c1,O=C(O)CC(=[OH+])Nc1cccc(S)c1,891.1
vinyl,C=Cc1cccc(NC(=O)CC(=O)O)c1,C=Cc1cccc(NC(=[OH+])CC(=O)O)c1,896.8